Computed enthalpies of isomers (gas phase, 298.15 K):

C13H19Cl2NOS (±1.2 kJ/mol):

isomer,enthalpy above the lowest of these (kJ/mol)
CO[C@@]1(Cl)c2scnc2C[C@@H](C(C)(C)CCl)[C@H]1C,0.0
CO[C@@]1(Cl)c2scnc2C[C@H](C(C)(C)CCl)[C@@H]1C,1.0
CO[C@@]1(Cl)c2scnc2C[C@@H](C(C)(C)CCl)[C@@H]1C,3.7
CO[C@@]1(Cl)c2scnc2C[C@H](C(C)(C)CCl)[C@H]1C,9.6

C13H8F3N5O (±1.3 kJ/mol):

isomer,enthalpy above the lowest of these (kJ/mol)
FC(F)(F)Oc1ncc2ncccc2c1/C=C/c1nnc[nH]1,0.0
FC(F)(F)Oc1ncc2ncccc2c1/C=C\c1nnc[nH]1,0.5

C8H10N2O2 (±0.9 kJ/mol):

isomer,enthalpy above the lowest of these (kJ/mol)
NC[C@@H]1C(=O)N[C@H]1c1ccco1,0.0
NC[C@@H]1C(=O)N[C@@H]1c1ccco1,5.4

C13H14O3 (±1.1 kJ/mol):

isomer,enthalpy above the lowest of these (kJ/mol)
CC(=O)O[C@@H]1C[C@@H]1/C=C/Oc1ccccc1,0.0
CC(=O)O[C@@H]1C[C@H]1/C=C\Oc1ccccc1,1.1
CC(=O)O[C@@H]1C[C@@H]1/C=C\Oc1ccccc1,1.2
CC(=O)O[C@@H]1C[C@H]1/C=C/Oc1ccccc1,1.6

C12H23N5 (±3 kJ/mol):

isomer,enthalpy above the lowest of these (kJ/mol)
C=C[C@@H]1NC[C@@H]2NC[C@H](NC)[C@@]23CNCN[C@@H]13,0.0
C[C@@H]1CCC[C@@H](Cn2cnnn2)[C@H](N(C)C)C1,17.5

C15H24N6O2S (±4 kJ/mol):

isomer,enthalpy above the lowest of these (kJ/mol)
NN[C@@]1(NC(=O)Nc2ncncc2O)CSC[C@@H]2CCCCC[C@@H]21,0.0
CO[C@@]12CC[C@@H]1[C@H]1[C@@H](NCC[C@@H]1N)[C@]2(N)C(=O)Nc1ncc(S)[nH]1,31.6
CN(CC(=O)c1ncns1)c1nc(C(C)(C)C)n(C(C)(C)CO)n1,53.1
CN[C@@]1(C(N)=O)CC[C@@H]2[C@H](CCNC[C@@]2(C=O)Nc2cnns2)C1,124.0
NNc1cc(C(=O)N[C@@H]2C[C@]3(CCO)CCCS[C@H]3CN2)cnn1,138.5

C8H15ClOS (±0.9 kJ/mol):

isomer,enthalpy above the lowest of these (kJ/mol)
CCO[C@@H]1CSCC[C@H]1CCl,0.0
CCO[C@@H]1CSCC[C@@H]1CCl,1.6

C8H10O2 (±0.8 kJ/mol):

isomer,enthalpy above the lowest of these (kJ/mol)
C=C/C=C/C=C/CC(=O)O,0.0
C=C/C=C/C=C\CC(=O)O,4.6
C=C/C=C\C=C\CC(=O)O,6.4
C=C/C=C\C=C/CC(=O)O,11.0